Conformers, computed (isolated molecules, atoms numbered as in the SMILES, hydrogens last, from a machine-learned potential, ±0.4 kJ/mol)

**CS[C@]1(O)SCS[C@@H]1S(N)(=O)=O**

| conformer | shape | ΔE (kJ/mol) |
| --- | --- | --- |
| 1 | C1-S2-C3-O4 -49°; S2-C3-O4-H16 -66°; S7-C8-S9-N10 50°; C8-S9-N10-H20 -58° | 0.00 |
| 2 | C1-S2-C3-O4 -48°; S2-C3-O4-H16 -70°; S7-C8-S9-N10 -78°; C8-S9-N10-H20 -90° | 2.02 |
| 3 | C1-S2-C3-O4 55°; S2-C3-O4-H16 69°; S7-C8-S9-N10 -171°; C8-S9-N10-H20 -124° | 4.41 |
| 4 | C1-S2-C3-O4 170°; S2-C3-O4-H16 -66°; S7-C8-S9-N10 53°; C8-S9-N10-H20 -59° | 5.31 |
| 5 | C1-S2-C3-O4 66°; S2-C3-O4-H16 -171°; S7-C8-S9-N10 172°; C8-S9-N10-H20 -127° | 6.82 |

**CO[C@H](C#N)C(=O)N(C#N)[C@@H]1[C@H]([C@H](CO)NO)CCS[C@H]1N**

| conformer | shape | ΔE (kJ/mol) |
| --- | --- | --- |
| 1 | C1-O2-C3-C4 -165°; O2-C3-C6-O7 7°; C3-C6-N8-C9 12°; C6-N8-C11-C12 -75°; C11-C12-C13-C14 -162°; N8 on C11 equatorial; C13 on C12 axial; N22 on C21 equatorial | 0.00 |
| 2 | C1-O2-C3-C4 -79°; O2-C3-C6-O7 116°; C3-C6-N8-C9 -4°; C6-N8-C11-C12 -142°; C11-C12-C13-C14 176°; N8 on C11 axial; C13 on C12 equatorial; N22 on C21 axial; hydrogen bond N16-H···O15 2.11 Å | 6.33 |
| 3 | C1-O2-C3-C4 -67°; O2-C3-C6-O7 12°; C3-C6-N8-C9 13°; C6-N8-C11-C12 -123°; C11-C12-C13-C14 178°; N8 on C11 axial; C13 on C12 equatorial; N22 on C21 axial; hydrogen bond O15-H···O17 2.11 Å; hydrogen bond N16-H···O7 2.28 Å | 7.52 |
| 4 | C1-O2-C3-C4 -60°; O2-C3-C6-O7 -130°; C3-C6-N8-C9 -6°; C6-N8-C11-C12 -126°; C11-C12-C13-C14 172°; hydrogen bond O17-H···N5 2.12 Å | 11.44 |
| 5 | C1-O2-C3-C4 -155°; O2-C3-C6-O7 5°; C3-C6-N8-C9 20°; C6-N8-C11-C12 -65°; C11-C12-C13-C14 -157°; N8 on C11 equatorial; C13 on C12 axial; N22 on C21 equatorial; hydrogen bond O17-H···O7 2.25 Å | 13.41 |

**C[Si](C)(C)/C=C(/OCc1[nH]nc2ccccc12)c1ccnnn1**

| conformer | shape | ΔE (kJ/mol) |
| --- | --- | --- |
| 1 | C1-Si2-C5-C6 -64°; C5-C6-O7-C8 -1°; C6-O7-C8-C9 -71°; O7-C8-C9-N10 -50°; C5-C6-C18-C19 -179° | 0.00 |
| 2 | C1-Si2-C5-C6 179°; C5-C6-O7-C8 3°; C6-O7-C8-C9 70°; O7-C8-C9-N10 51°; C5-C6-C18-C19 179° | 0.05 |
| 3 | C1-Si2-C5-C6 59°; C5-C6-O7-C8 3°; C6-O7-C8-C9 177°; O7-C8-C9-N10 91°; C5-C6-C18-C19 -174° | 2.34 |
| 4 | C1-Si2-C5-C6 173°; C5-C6-O7-C8 0°; C6-O7-C8-C9 179°; O7-C8-C9-N10 51°; C5-C6-C18-C19 -172° | 3.05 |

**O=NO/C=C\CS**

| conformer | shape | ΔE (kJ/mol) |
| --- | --- | --- |
| 1 | O1-N2-O3-C4 -180°; N2-O3-C4-C5 180°; C4-C5-C6-S7 -115°; C5-C6-S7-H12 60° | 0.00 |
| 2 | O1-N2-O3-C4 -180°; N2-O3-C4-C5 179°; C4-C5-C6-S7 -112°; C5-C6-S7-H12 -65° | 3.55 |

**CN(C)c1cccc2[nH]c(CN/C=N\O)cc12**

| conformer | shape | ΔE (kJ/mol) |
| --- | --- | --- |
| 1 | C1-N2-C4-C5 -12°; N9-C10-C11-N12 -45°; C10-C11-N12-C13 -61°; C11-N12-C13-N14 -158°; C13-N14-O15-H32 178° | 0.00 |
| 2 | C1-N2-C4-C5 -11°; N9-C10-C11-N12 46°; C10-C11-N12-C13 -161°; C11-N12-C13-N14 -159°; C13-N14-O15-H32 178° | 0.22 |
| 3 | C1-N2-C4-C5 -11°; N9-C10-C11-N12 -45°; C10-C11-N12-C13 159°; C11-N12-C13-N14 159°; C13-N14-O15-H32 -179° | 0.64 |
| 4 | C1-N2-C4-C5 -119°; N9-C10-C11-N12 73°; C10-C11-N12-C13 -69°; C11-N12-C13-N14 -24°; C13-N14-O15-H32 -171°; hydrogen bond N9-H···O15 2.09 Å | 6.61 |

**O=C(O)N(c1ccccc1)c1ccco1**

| conformer | shape | ΔE (kJ/mol) |
| --- | --- | --- |
| 1 | O1-C2-O3-H16 0°; O1-C2-N4-C5 4°; C2-N4-C5-C6 42°; C2-N4-C11-C12 78° | 0.00 |
| 2 | O1-C2-O3-H16 0°; O1-C2-N4-C5 179°; C2-N4-C5-C6 -126°; C2-N4-C11-C12 -108° | 2.59 |
| 3 | O1-C2-O3-H16 1°; O1-C2-N4-C5 -174°; C2-N4-C5-C6 -74°; C2-N4-C11-C12 -13° | 2.64 |
| 4 | O1-C2-O3-H16 178°; O1-C2-N4-C5 3°; C2-N4-C5-C6 44°; C2-N4-C11-C12 64° | 12.17 |
| 5 | O1-C2-O3-H16 -171°; O1-C2-N4-C5 -4°; C2-N4-C5-C6 -57°; C2-N4-C11-C12 140° | 15.25 |